Acidities, computed (gas phase, 298.15 K, ±0.6 kcal/mol):

**C#Cc1ccc2nc(C3CC3)[nH]c2c1**

ion formed	atom	deprotonation enthalpy (kcal/mol)
C#Cc1ccc2nc(C3CC3)[n-]c2c1	N	335.6
[C-]#Cc1ccc2nc(C3CC3)[nH]c2c1	C	372.5

**C#Cc1ccc2nc(C=C)[nH]c2c1**

ion formed	atom	deprotonation enthalpy (kcal/mol)
C#Cc1ccc2nc(C=C)[n-]c2c1	N	333.5
[C-]#Cc1ccc2nc(C=C)[nH]c2c1	C	369.5

**C#Cc1ccc2nc(CN)[nH]c2c1**

ion formed	atom	deprotonation enthalpy (kcal/mol)
C#Cc1ccc2nc(CN)[n-]c2c1	N	335.4
[C-]#Cc1ccc2nc(CN)[nH]c2c1	C	372.5

**C#Cc1ccc2nc(CO)[nH]c2c1**

ion formed	atom	deprotonation enthalpy (kcal/mol)
C#Cc1ccc2nc(CO)[n-]c2c1	N	329.4
C#Cc1ccc2nc(C[O-])[nH]c2c1	O	351.5
[C-]#Cc1ccc2nc(CO)[nH]c2c1	C	368.6

**C#Cc1ccc2nc(Cc3ccccc3)[nH]c2c1**

ion formed	atom	deprotonation enthalpy (kcal/mol)
C#Cc1ccc2nc(Cc3ccccc3)[n-]c2c1	N	334.6
[C-]#Cc1ccc2nc(Cc3ccccc3)[nH]c2c1	C	371.8

**C#Cc1ccc2nc(N(C)C)[nH]c2c1**

ion formed	atom	deprotonation enthalpy (kcal/mol)
C#Cc1ccc2nc(N(C)C)[n-]c2c1	N	334.6
[C-]#Cc1ccc2nc(N(C)C)[nH]c2c1	C	374.1

**C#Cc1ccc2nc(NC(C)=O)[nH]c2c1**

ion formed	atom	deprotonation enthalpy (kcal/mol)
C#Cc1ccc2nc(NC(C)=O)[n-]c2c1	N	330.7
C#Cc1ccc2nc([N-]C(C)=O)[nH]c2c1	N	332.5
C#Cc1ccc2nc(NC([CH2-])=O)[nH]c2c1	C	350.1
[C-]#Cc1ccc2nc(NC(C)=O)[nH]c2c1	C	372.4

**C#Cc1ccc2nc([N+](=O)[O-])[nH]c2c1**

ion formed	atom	deprotonation enthalpy (kcal/mol)
C#Cc1ccc2nc([N+](=O)[O-])[n-]c2c1	N	320.3
[C-]#Cc1ccc2nc([N+](=O)[O-])[nH]c2c1	C	360.5

**C#Cc1ccc2nc[nH]c2c1**

ion formed	atom	deprotonation enthalpy (kcal/mol)
C#Cc1ccc2nc[n-]c2c1	N	335.3
[C-]#Cc1ccc2nc[nH]c2c1	C	370.7

**C#Cc1nc2ccc(Br)cc2[nH]1**

ion formed	atom	deprotonation enthalpy (kcal/mol)
C#Cc1nc2ccc(Br)cc2[n-]1	N	329.5
[C-]#Cc1nc2ccc(Br)cc2[nH]1	C	356.2

**C#Cc1nc2ccc(C#N)cc2[nH]1**

ion formed	atom	deprotonation enthalpy (kcal/mol)
C#Cc1nc2ccc(C#N)cc2[n-]1	N	323.3
[C-]#Cc1nc2ccc(C#N)cc2[nH]1	C	351.4

**C#Cc1nc2ccc(C(C)(C)C)cc2[nH]1**

ion formed	atom	deprotonation enthalpy (kcal/mol)
C#Cc1nc2ccc(C(C)(C)C)cc2[n-]1	N	335.8
[C-]#Cc1nc2ccc(C(C)(C)C)cc2[nH]1	C	360.6